Deprotonation enthalpy by substituent (computed, isolated molecules, 298.15 K, ±3 kJ/mol)

substituent,molecule,product,deprotonation enthalpy (kJ/mol)
carboxy,NC(C(=O)O)C(=O)NCCc1ccccc1,NC(C(=O)O)C(=O)[N-]CCc1ccccc1,1412
methylsulfonyl,CS(=O)(=O)C(N)C(=O)NCCc1ccccc1,CS(=O)(=O)C(N)C(=O)[N-]CCc1ccccc1,1429
cyano,N#CC(N)C(=O)NCCc1ccccc1,N#CC(N)C(=O)[N-]CCc1ccccc1,1434
nitro,NC(C(=O)NCCc1ccccc1)[N+](=O)[O-],NC(C(=O)[N-]CCc1ccccc1)[N+](=O)[O-],1434
bromo,NC(Br)C(=O)NCCc1ccccc1,NC(Br)C(=O)[N-]CCc1ccccc1,1446
trifluoromethyl,NC(C(=O)NCCc1ccccc1)C(F)(F)F,NC(C(=O)[N-]CCc1ccccc1)C(F)(F)F,1447
acetamido,CC(=O)NC(N)C(=O)NCCc1ccccc1,CC(=O)NC(N)C(=O)[N-]CCc1ccccc1,1447
carbamoyl,NC(=O)C(N)C(=O)NCCc1ccccc1,NC(=O)C(N)C(=O)[N-]CCc1ccccc1,1450
chloro,NC(Cl)C(=O)NCCc1ccccc1,NC(Cl)C(=O)[N-]CCc1ccccc1,1451
hydroxymethyl,NC(CO)C(=O)NCCc1ccccc1,NC(CO)C(=O)[N-]CCc1ccccc1,1452
formyl,NC(C=O)C(=O)NCCc1ccccc1,NC(C=O)C(=O)[N-]CCc1ccccc1,1454
acetyl,CC(=O)C(N)C(=O)NCCc1ccccc1,CC(=O)C(N)C(=O)[N-]CCc1ccccc1,1457
fluoro,NC(F)C(=O)NCCc1ccccc1,NC(F)C(=O)[N-]CCc1ccccc1,1460
mercapto,NC(S)C(=O)NCCc1ccccc1,NC(S)C(=O)[N-]CCc1ccccc1,1461
hydroxy,NC(O)C(=O)NCCc1ccccc1,NC(O)C(=O)[N-]CCc1ccccc1,1466
ethynyl,C#CC(N)C(=O)NCCc1ccccc1,C#CC(N)C(=O)[N-]CCc1ccccc1,1467
methoxycarbonyl,COC(=O)C(N)C(=O)NCCc1ccccc1,COC(=O)C(N)C(=O)[N-]CCc1ccccc1,1468
dimethylphosphino,CP(C)C(N)C(=O)NCCc1ccccc1,CP(C)C(N)C(=O)[N-]CCc1ccccc1,1471
methylthio,CSC(N)C(=O)NCCc1ccccc1,CSC(N)C(=O)[N-]CCc1ccccc1,1475
tert-butyl,CC(C)(C)C(N)C(=O)NCCc1ccccc1,CC(C)(C)C(N)C(=O)[N-]CCc1ccccc1,1475
methoxy,COC(N)C(=O)NCCc1ccccc1,COC(N)C(=O)[N-]CCc1ccccc1,1475
aminomethyl,NCC(N)C(=O)NCCc1ccccc1,NCC(N)C(=O)[N-]CCc1ccccc1,1476
isopropyl,CC(C)C(N)C(=O)NCCc1ccccc1,CC(C)C(N)C(=O)[N-]CCc1ccccc1,1477
vinyl,C=CC(N)C(=O)NCCc1ccccc1,C=CC(N)C(=O)[N-]CCc1ccccc1,1478
amino,NC(N)C(=O)NCCc1ccccc1,NC(N)C(=O)[N-]CCc1ccccc1,1479
acetoxy,CC(=O)OC(N)C(=O)NCCc1ccccc1,CC(=O)OC(N)C(=O)[N-]CCc1ccccc1,1480
cyclopropyl,NC(C(=O)NCCc1ccccc1)C1CC1,NC(C(=O)[N-]CCc1ccccc1)C1CC1,1480
ethyl,CCC(N)C(=O)NCCc1ccccc1,CCC(N)C(=O)[N-]CCc1ccccc1,1481
dimethylamino,CN(C)C(N)C(=O)NCCc1ccccc1,CN(C)C(N)C(=O)[N-]CCc1ccccc1,1484
methyl,CC(N)C(=O)NCCc1ccccc1,CC(N)C(=O)[N-]CCc1ccccc1,1484
H,NCC(=O)NCCc1ccccc1,NCC(=O)[N-]CCc1ccccc1,1486